Calculated bond dissociation enthalpies (isolated molecules, 298.15 K, ±2 kJ/mol)

**COC=CC=NC1CC1**

bond	radicals formed	bond dissociation enthalpy (kJ/mol)
C-O	methyl radical ([CH3]) + [O]C=CC=NC1CC1	241.1
C-O	methoxy radical (C[O]) + [CH]=CC=NC1CC1	431.7
C-C	[CH]=COC + [CH]=NC1CC1	451.1
C-N	COC=CC=[N] + [CH]1CC1	366.4
C-H	[CH2]OC=CC=NC1CC1 + hydrogen atom ([H])	413.6
C-H	CO[C]=CC=NC1CC1 + hydrogen atom ([H])	461.9
C-H	COC=[C]C=NC1CC1 + hydrogen atom ([H])	473.1
C-H	COC=C[C]=NC1CC1 + hydrogen atom ([H])	411.2
C-H	COC=CC=N[C]1CC1 + hydrogen atom ([H])	399.3
C-H	COC=CC=NC1[CH]C1 + hydrogen atom ([H])	461.7

**COC=CC=Nc1ccc(F)cc1**

bond	radicals formed	bond dissociation enthalpy (kJ/mol)
C-O	methyl radical ([CH3]) + [O]C=CC=Nc1ccc(F)cc1	241.5
C-O	methoxy radical (C[O]) + [CH]=CC=Nc1ccc(F)cc1	435.5
C-C	[CH]=COC + [CH]=Nc1ccc(F)cc1	452.9
C-N	COC=CC=[N] + Fc1cc[c]cc1	390.9
C-F	COC=CC=Nc1cc[c]cc1 + fluorine atom ([F])	529.9
C-H	[CH2]OC=CC=Nc1ccc(F)cc1 + hydrogen atom ([H])	414.7
C-H	CO[C]=CC=Nc1ccc(F)cc1 + hydrogen atom ([H])	462.5
C-H	COC=[C]C=Nc1ccc(F)cc1 + hydrogen atom ([H])	448.9
C-H	COC=C[C]=Nc1ccc(F)cc1 + hydrogen atom ([H])	414.6
C-H	COC=CC=Nc1[c]cc(F)cc1 + hydrogen atom ([H])	480.2
C-H	COC=CC=Nc1c[c]c(F)cc1 + hydrogen atom ([H])	479.9

**COCC=CC=N**

bond	radicals formed	bond dissociation enthalpy (kJ/mol)
C-O	methyl radical ([CH3]) + N=CC=CC[O]	352.5
C-O	methoxy radical (C[O]) + [CH2]C=CC=N	279.0
C-C	[CH2]OC + [CH]=CC=N	410.5
C-C	[CH]=CCOC + [CH]=N	434.8
C-H	[CH2]OCC=CC=N + hydrogen atom ([H])	404.4
C-H	CO[CH]C=CC=N + hydrogen atom ([H])	320.4
C-H	COC[C]=CC=N + hydrogen atom ([H])	460.5
C-H	COCC=[C]C=N + hydrogen atom ([H])	445.4
C-H	COCC=C[C]=N + hydrogen atom ([H])	404.1
N-H	COCC=CC=[N] + hydrogen atom ([H])	380.1

**COCC=CC=NCCl**

bond	radicals formed	bond dissociation enthalpy (kJ/mol)
C-O	methyl radical ([CH3]) + [O]CC=CC=NCCl	354.4
C-O	methoxy radical (C[O]) + [CH2]C=CC=NCCl	278.4
C-C	[CH2]OC + [CH]=CC=NCCl	415.8
C-C	[CH]=CCOC + [CH]=NCCl	447.6
C-N	COCC=CC=[N] + [CH2]Cl	309.8
C-Cl	[CH2]N=CC=CCOC + chlorine atom ([Cl])	278.4
C-H	[CH2]OCC=CC=NCCl + hydrogen atom ([H])	405.7
C-H	CO[CH]C=CC=NCCl + hydrogen atom ([H])	317.9
C-H	COC[C]=CC=NCCl + hydrogen atom ([H])	462.9
C-H	COCC=[C]C=NCCl + hydrogen atom ([H])	448.7
C-H	COCC=C[C]=NCCl + hydrogen atom ([H])	413.1
C-H	COCC=CC=N[CH]Cl + hydrogen atom ([H])	333.9

**COCN=CC=CN**

bond	radicals formed	bond dissociation enthalpy (kJ/mol)
C-O	methyl radical ([CH3]) + NC=CC=NC[O]	344.8
C-O	methoxy radical (C[O]) + [CH2]N=CC=CN	297.5
C-N	[CH2]OC + [N]=CC=CN	320.8
C-C	[CH]=NCOC + [CH]=CN	473.4
C-N	[CH]=CC=NCOC + amino radical ([NH2])	457.3
C-H	[CH2]OCN=CC=CN + hydrogen atom ([H])	405.3
C-H	CO[CH]N=CC=CN + hydrogen atom ([H])	322.0
C-H	COCN=[C]C=CN + hydrogen atom ([H])	411.3
C-H	COCN=C[C]=CN + hydrogen atom ([H])	486.6
C-H	COCN=CC=[C]N + hydrogen atom ([H])	459.2
N-H	COCN=CC=C[NH] + hydrogen atom ([H])	377.7

**COCN=CC=C[SiH3]**

bond	radicals formed	bond dissociation enthalpy (kJ/mol)
C-O	methyl radical ([CH3]) + [O]CN=CC=C[SiH3]	345.8
C-O	methoxy radical (C[O]) + [CH2]N=CC=C[SiH3]	296.5
C-N	[CH2]OC + [N]=CC=C[SiH3]	318.4
C-C	[CH]=NCOC + [CH]=C[SiH3]	429.6
C-Si	[CH]=CC=NCOC + [SiH3]	410.0
C-H	[CH2]OCN=CC=C[SiH3] + hydrogen atom ([H])	401.4
C-H	CO[CH]N=CC=C[SiH3] + hydrogen atom ([H])	294.3
C-H	COCN=[C]C=C[SiH3] + hydrogen atom ([H])	414.6
C-H	COCN=C[C]=C[SiH3] + hydrogen atom ([H])	431.9
C-H	COCN=CC=[C][SiH3] + hydrogen atom ([H])	435.7
Si-H	COCN=CC=C[SiH2] + hydrogen atom ([H])	375.0

**COc1ccc(C=CC=N)cc1**

bond	radicals formed	bond dissociation enthalpy (kJ/mol)
C-O	methyl radical ([CH3]) + N=CC=Cc1ccc([O])cc1	258.4
C-O	methoxy radical (C[O]) + N=CC=Cc1cc[c]cc1	428.9
C-C	COc1cc[c]cc1 + [CH]=CC=N	500.2
C-C	[CH]=Cc1ccc(OC)cc1 + [CH]=N	438.1
C-H	[CH2]Oc1ccc(C=CC=N)cc1 + hydrogen atom ([H])	409.1
C-H	COc1[c]cc(C=CC=N)cc1 + hydrogen atom ([H])	471.4
C-H	COc1c[c]c(C=CC=N)cc1 + hydrogen atom ([H])	470.3
C-H	COc1ccc([C]=CC=N)cc1 + hydrogen atom ([H])	441.2
C-H	COc1ccc(C=[C]C=N)cc1 + hydrogen atom ([H])	468.3
C-H	COc1ccc(C=C[C]=N)cc1 + hydrogen atom ([H])	404.6
N-H	COc1ccc(C=CC=[N])cc1 + hydrogen atom ([H])	381.9

**COc1ccc(C=CC=NS(C)(=O)=O)cc1**

bond	radicals formed	bond dissociation enthalpy (kJ/mol)
C-O	methyl radical ([CH3]) + CS(=O)(=O)N=CC=Cc1ccc([O])cc1	265.2
C-O	methoxy radical (C[O]) + CS(=O)(=O)N=CC=Cc1cc[c]cc1	431.6
C-C	COc1cc[c]cc1 + [CH]=CC=NS(C)(=O)=O	510.9
C-C	[CH]=Cc1ccc(OC)cc1 + [CH]=NS(C)(=O)=O	472.5
N-S	COc1ccc(C=CC=[N])cc1 + C[S](=O)=O	274.7
C-S	COc1ccc(C=CC=N[S](=O)=O)cc1 + methyl radical ([CH3])	317.4
C-H	[CH2]Oc1ccc(C=CC=NS(C)(=O)=O)cc1 + hydrogen atom ([H])	411.0
C-H	COc1[c]cc(C=CC=NS(C)(=O)=O)cc1 + hydrogen atom ([H])	472.8
C-H	COc1c[c]c(C=CC=NS(C)(=O)=O)cc1 + hydrogen atom ([H])	473.0
C-H	COc1ccc([C]=CC=NS(C)(=O)=O)cc1 + hydrogen atom ([H])	443.6
C-H	COc1ccc(C=[C]C=NS(C)(=O)=O)cc1 + hydrogen atom ([H])	471.9
C-H	COc1ccc(C=C[C]=NS(C)(=O)=O)cc1 + hydrogen atom ([H])	426.5
C-H	[CH2]S(=O)(=O)N=CC=Cc1ccc(OC)cc1 + hydrogen atom ([H])	436.9